## Calculated conformers (gas phase, atoms numbered as in the SMILES, hydrogens last, ±0.1 kcal/mol)

### Nc1nsc(F)c1/N=C/c1nnsn1

conformer: shape | ΔE (kcal/mol)
- 1: H15-N1-C2-N3 162°; C5-C7-N8-C9 12°; N8-C9-C10-N11 -179° | 0.00
- 2: H15-N1-C2-N3 14°; C5-C7-N8-C9 157°; N8-C9-C10-N11 178° | 3.51

### OCCn1ccc(COc2nn[nH]n2)n1

- 1: H16-O1-C2-C3 44°; O1-C2-C3-N4 -68°; C2-C3-N4-C5 -97°; C6-C7-C8-O9 64°; C7-C8-O9-C10 65°; hydrogen bond O1-H···N15 2.06 Å | 0.00
- 2: H16-O1-C2-C3 53°; O1-C2-C3-N4 -72°; C2-C3-N4-C5 -131°; C6-C7-C8-O9 63°; C7-C8-O9-C10 -178°; hydrogen bond O1-H···N15 2.06 Å | 1.19
- 3: H16-O1-C2-C3 -50°; O1-C2-C3-N4 71°; C2-C3-N4-C5 128°; C6-C7-C8-O9 65°; C7-C8-O9-C10 -178°; hydrogen bond O1-H···N15 2.06 Å | 1.26
- 4: H16-O1-C2-C3 53°; O1-C2-C3-N4 -72°; C2-C3-N4-C5 -127°; C6-C7-C8-O9 35°; C7-C8-O9-C10 70°; hydrogen bond O1-H···N15 2.06 Å | 1.30
- 5: H16-O1-C2-C3 54°; O1-C2-C3-N4 -71°; C2-C3-N4-C5 -118°; C6-C7-C8-O9 61°; C7-C8-O9-C10 73°; hydrogen bond O1-H···N15 2.11 Å | 1.36

### N#C[C@@H]1COC(=O)[C@@H]1CN

- 1: C6-C8-C9-N10 -55°; C8-C9-N10-H17 -153° | 0.00
- 2: C6-C8-C9-N10 -179°; C8-C9-N10-H17 -155° | 1.24
- 3: C6-C8-C9-N10 66°; C8-C9-N10-H17 -50° | 1.98
- 4: C6-C8-C9-N10 164°; C8-C9-N10-H17 82° | 2.10
- 5: C6-C8-C9-N10 -46°; C8-C9-N10-H17 -64° | 2.19

### N#C[C@@H]1COC(=O)[C@H]1CN

- 1: C6-C8-C9-N10 56°; C8-C9-N10-H17 -81° | 0.00
- 2: C6-C8-C9-N10 60°; C8-C9-N10-H17 -79° | 2.03
- 3: C6-C8-C9-N10 -71°; C8-C9-N10-H17 66° | 2.06
- 4: C6-C8-C9-N10 -67°; C8-C9-N10-H17 -66° | 2.52
- 5: C6-C8-C9-N10 56°; C8-C9-N10-H17 65° | 2.60

### NCc1cncc(Cl)c1

- 1: H10-N1-C2-C3 67°; N1-C2-C3-C4 -133° | 0.00
- 2: H10-N1-C2-C3 -58°; N1-C2-C3-C4 97° | 0.60
- 3: H10-N1-C2-C3 68°; N1-C2-C3-C4 43° | 0.67

### N#CCC(=O)CC1CC1

- 1: C2-C3-C4-O5 136°; C3-C4-C6-C7 -65°; C4-C6-C7-C8 160° | 0.00
- 2: C2-C3-C4-O5 -146°; C3-C4-C6-C7 55°; C4-C6-C7-C8 140° | 0.31
- 3: C2-C3-C4-O5 156°; C3-C4-C6-C7 -170°; C4-C6-C7-C8 158° | 0.62
- 4: C2-C3-C4-O5 134°; C3-C4-C6-C7 172°; C4-C6-C7-C8 -89° | 0.76
- 5: C2-C3-C4-O5 5°; C3-C4-C6-C7 -172°; C4-C6-C7-C8 157° | 1.84